## Electron affinities of radicals (calculated, isolated molecules, 298.15 K, ±0.5 kcal/mol)

{"radical": "[CH2]C(=O)N(C)Cc1cccs1", "anion": "[CH2-]C(=O)N(C)Cc1cccs1", "electron_affinity_kcal_per_mol": 41.8}